Calculated isomers (gas phase, 298.15 K)

**C14H24O (±1 kJ/mol)**

{"isomer": "C1CC[C@]23CCCC[C@H]2OCCC[C@@H]3C1", "relative_enthalpy_kj_per_mol": 30}
{"isomer": "C1CC[C@]23CCCC[C@@H]2OCCC[C@@H]3C1", "relative_enthalpy_kj_per_mol": 14}
{"isomer": "C1CC[C@]23CCCC[C@@H]2OCCC[C@H]3C1", "relative_enthalpy_kj_per_mol": 9}
{"isomer": "C1CC[C@]23CCCC[C@H]2OCCC[C@H]3C1", "relative_enthalpy_kj_per_mol": 0}

**C6H11NO4 (±2 kJ/mol)**

{"isomer": "CO[C@](O)(CC(N)=O)[C@@H]1CO1", "relative_enthalpy_kj_per_mol": 171}
{"isomer": "N[C@](O)(CC(=O)O)C[C@@H]1CO1", "relative_enthalpy_kj_per_mol": 124}
{"isomer": "CC(=O)NCC(O)(O)C(C)=O", "relative_enthalpy_kj_per_mol": 18}
{"isomer": "CC(=O)C[C@](N)(O)CC(=O)O", "relative_enthalpy_kj_per_mol": 0}

**C16H15N (±3 kJ/mol)**

{"isomer": "C(=C/[C@]12CC[C@H]1C2)/c1ccnc2ccccc12", "relative_enthalpy_kj_per_mol": 258}
{"isomer": "C#CCNc1cccc(Cc2ccccc2)c1", "relative_enthalpy_kj_per_mol": 252}
{"isomer": "CC(C)c1cccc(C#Cc2ccccn2)c1", "relative_enthalpy_kj_per_mol": 213}
{"isomer": "C(=C\\[C@H]1C[C@@H]1c1ccncc1)/c1ccccc1", "relative_enthalpy_kj_per_mol": 199}
{"isomer": "C=C(/C=C/c1ccc(N)cc1)c1ccccc1", "relative_enthalpy_kj_per_mol": 132}
{"isomer": "C(=C\\[C@H]1CCc2ccccc21)/c1ccccn1", "relative_enthalpy_kj_per_mol": 101}
{"isomer": "N#C[C@H](CCc1ccccc1)c1ccccc1", "relative_enthalpy_kj_per_mol": 77}
{"isomer": "Cc1ccc([C@H](CC#N)c2ccccc2)cc1", "relative_enthalpy_kj_per_mol": 75}
{"isomer": "N#Cc1cccc(CCCc2ccccc2)c1", "relative_enthalpy_kj_per_mol": 72}
{"isomer": "Cc1c[nH]c2cc(Cc3ccccc3)ccc12", "relative_enthalpy_kj_per_mol": 38}
{"isomer": "Cc1ccc2c(Cc3ccccc3)c[nH]c2c1", "relative_enthalpy_kj_per_mol": 37}
{"isomer": "CC(C)c1ccc2c(ccc3ncccc32)c1", "relative_enthalpy_kj_per_mol": 0}

**C8H14O2S (±0.9 kJ/mol)**

{"isomer": "CS(=O)(=O)[C@H]1C[C@H]1C1CCC1", "relative_enthalpy_kj_per_mol": 7}
{"isomer": "CS(=O)(=O)[C@H]1C[C@@H]1C1CCC1", "relative_enthalpy_kj_per_mol": 0}

**C13H12N2 (±1 kJ/mol)**

{"isomer": "Nc1ccc(/C=C\\c2ccncc2)cc1", "relative_enthalpy_kj_per_mol": 14}
{"isomer": "Nc1ccc(/C=C/c2ccncc2)cc1", "relative_enthalpy_kj_per_mol": 0}

**C13H12O2 (±1 kJ/mol)**

{"isomer": "C#CC[C@H]1COC(=O)[C@H]1c1ccccc1", "relative_enthalpy_kj_per_mol": 5}
{"isomer": "C#CC[C@H]1COC(=O)[C@@H]1c1ccccc1", "relative_enthalpy_kj_per_mol": 0}

**C6H8N2 (±1.5 kJ/mol)**

{"isomer": "N#CCC1=C[C@H]1CN", "relative_enthalpy_kj_per_mol": 137}
{"isomer": "C=CN1C=CNC=C1", "relative_enthalpy_kj_per_mol": 48}
{"isomer": "N#CC[C@H]1C=C(N)C1", "relative_enthalpy_kj_per_mol": 0}

**C12H23OP (±1 kJ/mol)**

{"isomer": "CO[C@H]1C[C@H]2CCC[C@H]2[C@H](P(C)C)C1", "relative_enthalpy_kj_per_mol": 8}
{"isomer": "CO[C@H]1C[C@H]2CCC[C@@H]2[C@H](P(C)C)C1", "relative_enthalpy_kj_per_mol": 7}
{"isomer": "CO[C@H]1C[C@H]2CCC[C@H]2[C@@H](P(C)C)C1", "relative_enthalpy_kj_per_mol": 0}
{"isomer": "CO[C@H]1C[C@@H]2CCC[C@H]2[C@H](P(C)C)C1", "relative_enthalpy_kj_per_mol": 0}